Computed vibrations (gas phase, harmonic)

**NC[C@@H](Br)Cc1ccccc1, C9H12BrN**

Frequencies (harmonic, cm-1): 39, 56, 81, 131, 181, 221, 249, 276, 320, 365, 412, 490, 537, 584, 628, 661, 714, 766, 830, 855, 864, 876, 931, 938, 991, 1006, 1010, 1019, 1050, 1065, 1106, 1135, 1170, 1175, 1198, 1199, 1229, 1240, 1320, 1338, 1341, 1363, 1391, 1431, 1485, 1491, 1507, 1532, 1632, 1653, 1654, 3010, 3066, 3068, 3104, 3129, 3166, 3177, 3187, 3195, 3207, 3503, 3592
Zero-point energy: 509.2 kJ/mol
Entropy at 298.15 K (vibrations below 60 cm^-1 counted as 60): 440.2 J/(mol K)
Rotational constants (GHz): 1.919, 0.367, 0.328

**NCCC(Br)Br, C3H7Br2N**

Frequencies (harmonic, cm-1): 54, 129, 175, 177, 234, 270, 358, 469, 576, 712, 818, 895, 918, 1004, 1092, 1105, 1145, 1191, 1241, 1318, 1331, 1388, 1424, 1475, 1517, 1662, 3008, 3040, 3095, 3106, 3180, 3512, 3601
Zero-point energy: 270.5 kJ/mol
Entropy at 298.15 K (vibrations below 60 cm^-1 counted as 60): 382.7 J/(mol K)
Rotational constants (GHz): 1.479, 0.976, 0.632

**NCC[C@@H](Br)C(=O)O, C4H8BrNO2**

Frequencies (harmonic, cm-1): 53, 74, 152, 202, 243, 275, 313, 334, 418, 492, 638, 694, 772, 818, 885, 905, 954, 1010, 1031, 1061, 1117, 1162, 1230, 1273, 1329, 1342, 1355, 1397, 1433, 1477, 1504, 1513, 1658, 1816, 3026, 3038, 3089, 3118, 3138, 3150, 3508, 3594
Zero-point energy: 338.5 kJ/mol
Entropy at 298.15 K (vibrations below 60 cm^-1 counted as 60): 393.6 J/(mol K)
Rotational constants (GHz): 1.451, 1.264, 0.853

**NCC[C@@H](Br)CO, C4H10BrNO**

Frequencies (harmonic, cm-1): 52, 116, 134, 178, 229, 242, 302, 354, 387, 472, 543, 665, 811, 872, 897, 945, 987, 1007, 1100, 1114, 1124, 1152, 1216, 1257, 1273, 1328, 1338, 1385, 1417, 1424, 1426, 1474, 1505, 1518, 1662, 3005, 3015, 3033, 3087, 3091, 3103, 3126, 3509, 3596, 3801
Zero-point energy: 384.4 kJ/mol
Entropy at 298.15 K (vibrations below 60 cm^-1 counted as 60): 392.1 J/(mol K)
Rotational constants (GHz): 1.956, 1.255, 0.867